**Bonds broken and formed, computed (isolated molecules, 298.15 K, bond dissociation enthalpies in kJ/mol, ±3 kJ/mol)**

CCOCS(=O)(=O)c1cc(F)ccc1C + chloromethane (CCl) → methane (C) + CCOCS(=O)(=O)c1c(C)ccc(F)c1Cl
Broken: H-C in CCOCS(=O)(=O)c1cc(F)ccc1C 489, C-Cl in chloromethane (CCl) 350
Formed: H-C in methane (C) 438, C-Cl in CCOCS(=O)(=O)c1c(C)ccc(F)c1Cl 380
ΔH = 839 - 818 = 21 kJ/mol